**Calculated bond dissociation enthalpies (gas phase, 298.15 K, some bonds left out, ±0.6 kcal/mol)**

O=C(NCF)c1cccc([N+](=O)[O-])c1

| bond | radicals formed | bond dissociation enthalpy (kcal/mol) |
| --- | --- | --- |
| C-N | O=[C]c1cccc([N+](=O)[O-])c1 + [NH]CF | 95.8 |
| C-N | [NH]C(=O)c1cccc([N+](=O)[O-])c1 + [CH2]F | 99.5 |
| C-F | [CH2]NC(=O)c1cccc([N+](=O)[O-])c1 + fluorine atom ([F]) | 108.1 |
| C-C | O=[C]NCF + O=[N+]([O-])c1c[c]ccc1 | 101.2 |
| N-H | O=C([N]CF)c1cccc([N+](=O)[O-])c1 + hydrogen atom ([H]) | 108.6 |
| C-H | O=C(N[CH]F)c1cccc([N+](=O)[O-])c1 + hydrogen atom ([H]) | 98.6 |
| C-H | O=C(NCF)c1[c]ccc([N+](=O)[O-])c1 + hydrogen atom ([H]) | 112.1 |
| C-H | O=C(NCF)c1c[c]cc([N+](=O)[O-])c1 + hydrogen atom ([H]) | 113.8 |
| C-H | O=C(NCF)c1cc[c]c([N+](=O)[O-])c1 + hydrogen atom ([H]) | 115.9 |
| C-H | O=C(NCF)c1[c]c([N+](=O)[O-])ccc1 + hydrogen atom ([H]) | 113.3 |
| C-N | O=C(NCF)c1c[c]ccc1 + O=[N+][O-] | 72.8 |

N#CC(OC(=O)c1nnon1)S(N)(=O)=O

| bond | radicals formed | bond dissociation enthalpy (kcal/mol) |
| --- | --- | --- |
| C-C | [C]#N + NS(=O)(=O)[CH]OC(=O)c1nnon1 | 110.6 |
| C-O | N#C[CH]S(N)(=O)=O + [O]C(=O)c1nnon1 | 78.8 |
| C-C | N#CC(O[C]=O)S(N)(=O)=O + [c]1nnon1 | 110.9 |
| C-S | N#C[CH]OC(=O)c1nnon1 + N[S](=O)=O | 58.0 |
| N-S | N#CC(OC(=O)c1nnon1)[S](=O)=O + amino radical ([NH2]) | 80.6 |
| C-H | N#C[C](OC(=O)c1nnon1)S(N)(=O)=O + hydrogen atom ([H]) | 93.5 |
| N-H | N#CC(OC(=O)c1nnon1)S([NH])(=O)=O + hydrogen atom ([H]) | 110.5 |

N#Cc1ccc(PCBr)cc1

| bond | radicals formed | bond dissociation enthalpy (kcal/mol) |
| --- | --- | --- |
| C-C | [C]#N + BrCPc1cc[c]cc1 | 133.2 |
| C-P | N#Cc1cc[c]cc1 + [PH]CBr | 85.3 |
| C-P | N#Cc1ccc([PH])cc1 + [CH2]Br | 67.1 |
| C-Br | [CH2]Pc1ccc(C#N)cc1 + bromine atom ([Br]) | 66.3 |
| C-H | N#Cc1[c]cc(PCBr)cc1 + hydrogen atom ([H]) | 114.6 |
| C-H | N#Cc1c[c]c(PCBr)cc1 + hydrogen atom ([H]) | 113.0 |
| P-H | N#Cc1ccc([P]CBr)cc1 + hydrogen atom ([H]) | 77.4 |
| C-H | N#Cc1ccc(P[CH]Br)cc1 + hydrogen atom ([H]) | 95.7 |

NC(C(=O)OCCO)[N+](=O)[O-]

| bond | radicals formed | bond dissociation enthalpy (kcal/mol) |
| --- | --- | --- |
| C-N | amino radical ([NH2]) + O=C([CH][N+](=O)[O-])OCCO | 90.5 |
| C-C | N[CH][N+](=O)[O-] + O=[C]OCCO | 74.8 |
| C-O | NC([C]=O)[N+](=O)[O-] + [O]CCO | 102.8 |
| C-O | NC(C([O])=O)[N+](=O)[O-] + [CH2]CO | 95.4 |
| C-C | [CH2]OC(=O)C(N)[N+](=O)[O-] + [CH2]O | 88.9 |
| C-O | [CH2]COC(=O)C(N)[N+](=O)[O-] + hydroxyl radical ([OH]) | 96.2 |
| N-H | [NH]C(C(=O)OCCO)[N+](=O)[O-] + hydrogen atom ([H]) | 106.3 |
| C-H | N[C](C(=O)OCCO)[N+](=O)[O-] + hydrogen atom ([H]) | 81.4 |
| C-H | NC(C(=O)O[CH]CO)[N+](=O)[O-] + hydrogen atom ([H]) | 100.7 |
| C-H | NC(C(=O)OC[CH]O)[N+](=O)[O-] + hydrogen atom ([H]) | 92.4 |
| O-H | NC(C(=O)OCC[O])[N+](=O)[O-] + hydrogen atom ([H]) | 107.8 |
| C-N | N[CH]C(=O)OCCO + O=[N+][O-] | 42.2 |